Conformers, computed (isolated molecules, atoms numbered as in the SMILES, hydrogens last, ±0.1 kcal/mol):

**C=Cc1nc(C(C)(C)C)c[nH]1**

conformer: shape, ΔE (kcal/mol)
1: C1-C2-C3-N4 -180°; N4-C5-C6-C7 180°, 0.00
2: C1-C2-C3-N4 0°; N4-C5-C6-C7 180°, 0.19
3: C1-C2-C3-N4 179°; N4-C5-C6-C7 0°, 1.98
4: C1-C2-C3-N4 0°; N4-C5-C6-C7 0°, 2.15

**C=Cc1nc(C)c[nH]1**

1: C1-C2-C3-N4 -179°, 0.00
2: C1-C2-C3-N4 0°, 0.19

**C=Cc1nc(C=O)c[nH]1**

1: C1-C2-C3-N4 -179°; N4-C5-C6-O7 -180°, 0.00
2: C1-C2-C3-N4 0°; N4-C5-C6-O7 180°, 0.23
3: C1-C2-C3-N4 179°; N4-C5-C6-O7 0°, 2.86
4: C1-C2-C3-N4 0°; N4-C5-C6-O7 0°, 2.98

**C=Cc1nc(CN)c[nH]1**

1: C1-C2-C3-N4 179°; N4-C5-C6-N7 59°; C5-C6-N7-H15 58°, 0.00
2: C1-C2-C3-N4 0°; N4-C5-C6-N7 59°; C5-C6-N7-H15 -56°, 0.19
3: C1-C2-C3-N4 179°; N4-C5-C6-N7 -163°; C5-C6-N7-H15 -173°, 0.46
4: C1-C2-C3-N4 178°; N4-C5-C6-N7 -62°; C5-C6-N7-H15 168°, 0.74
5: C1-C2-C3-N4 2°; N4-C5-C6-N7 61°; C5-C6-N7-H15 -52°, 0.95

**C=Cc1nc(Cc2ccccc2)c[nH]1**

1: C1-C2-C3-N4 -2°; N4-C5-C6-C7 179°; C5-C6-C7-C8 -91°, 0.00
2: C1-C2-C3-N4 -177°; N4-C5-C6-C7 80°; C5-C6-C7-C8 124°, 0.51
3: C1-C2-C3-N4 2°; N4-C5-C6-C7 79°; C5-C6-C7-C8 -55°, 0.67
4: C1-C2-C3-N4 1°; N4-C5-C6-C7 -67°; C5-C6-C7-C8 103°, 1.10

**C=Cc1nc(N(C)C)c[nH]1**

1: C1-C2-C3-N4 1°; N4-C5-N6-C7 -170°, 0.00
2: C1-C2-C3-N4 177°; N4-C5-N6-C7 170°, 0.06